Conformers of COC(=O)[C@@H]1C=C1CC(C)=O, calculated (gas phase, atoms numbered as in the SMILES, hydrogens last, ±0.004 eV):

| conformer | shape | energy above the lowest (eV) |
| --- | --- | --- |
| 1 | C1-O2-C3-O4 0°; O2-C3-C5-C6 -147°; C6-C7-C8-C9 -25°; C7-C8-C9-C10 -76° | 0.000 |
| 2 | C1-O2-C3-O4 0°; O2-C3-C5-C6 -146°; C6-C7-C8-C9 128°; C7-C8-C9-C10 174° | 0.017 |
| 3 | C1-O2-C3-O4 -1°; O2-C3-C5-C6 -146°; C6-C7-C8-C9 126°; C7-C8-C9-C10 178° | 0.018 |
| 4 | C1-O2-C3-O4 0°; O2-C3-C5-C6 -153°; C6-C7-C8-C9 128°; C7-C8-C9-C10 -41° | 0.035 |
| 5 | C1-O2-C3-O4 1°; O2-C3-C5-C6 33°; C6-C7-C8-C9 2°; C7-C8-C9-C10 -171° | 0.049 |